Calculated bond dissociation enthalpy by substituent (isolated molecules, 298.15 K, from a machine-learned potential, ±0.5 kcal/mol)

substituent,molecule,product,bond dissociation enthalpy (kcal/mol)
benzyl,OCc1cccc(CCCc2ccccc2)c1,OCc1[c]c(CCCc2ccccc2)ccc1 + [H],112.2
trifluoromethyl,OCc1cccc(CCC(F)(F)F)c1,OCc1[c]c(CCC(F)(F)F)ccc1 + [H],112.3
methylsulfonyl,CS(=O)(=O)CCc1cccc(CO)c1,CS(=O)(=O)CCc1[c]c(CO)ccc1 + [H],112.4
tert-butyl,CC(C)(C)CCc1cccc(CO)c1,CC(C)(C)CCc1[c]c(CO)ccc1 + [H],112.5
H,CCc1cccc(CO)c1,CCc1[c]c(CO)ccc1 + [H],112.5
methyl,CCCc1cccc(CO)c1,CCCc1[c]c(CO)ccc1 + [H],112.5
phenyl,OCc1cccc(CCc2ccccc2)c1,OCc1[c]c(CCc2ccccc2)ccc1 + [H],112.6
carbamoyl,NC(=O)CCc1cccc(CO)c1,NC(=O)CCc1[c]c(CO)ccc1 + [H],112.6
methoxy,COCCc1cccc(CO)c1,COCCc1[c]c(CO)ccc1 + [H],112.6
fluoro,OCc1cccc(CCF)c1,OCc1[c]c(CCF)ccc1 + [H],112.7
cyclopropyl,OCc1cccc(CCC2CC2)c1,OCc1[c]c(CCC2CC2)ccc1 + [H],112.9
formyl,O=CCCc1cccc(CO)c1,O=CCCc1[c]c(CO)ccc1 + [H],112.9
carboxy,O=C(O)CCc1cccc(CO)c1,O=C(O)CCc1[c]c(CO)ccc1 + [H],112.9
methoxycarbonyl,COC(=O)CCc1cccc(CO)c1,COC(=O)CCc1[c]c(CO)ccc1 + [H],112.9
amino,NCCc1cccc(CO)c1,NCCc1[c]c(CO)ccc1 + [H],112.9
hydroxymethyl,OCCCc1cccc(CO)c1,OCCCc1[c]c(CO)ccc1 + [H],113.0
acetamido,CC(=O)NCCc1cccc(CO)c1,CC(=O)NCCc1[c]c(CO)ccc1 + [H],113.0
isopropyl,CC(C)CCc1cccc(CO)c1,CC(C)CCc1[c]c(CO)ccc1 + [H],113.0
methylthio,CSCCc1cccc(CO)c1,CSCCc1[c]c(CO)ccc1 + [H],113.0
aminomethyl,NCCCc1cccc(CO)c1,NCCCc1[c]c(CO)ccc1 + [H],113.0
acetoxy,CC(=O)OCCc1cccc(CO)c1,CC(=O)OCCc1[c]c(CO)ccc1 + [H],113.1
mercapto,OCc1cccc(CCS)c1,OCc1[c]c(CCS)ccc1 + [H],113.1
ethyl,CCCCc1cccc(CO)c1,CCCCc1[c]c(CO)ccc1 + [H],113.1
cyano,N#CCCc1cccc(CO)c1,N#CCCc1[c]c(CO)ccc1 + [H],113.2
ethynyl,C#CCCc1cccc(CO)c1,C#CCCc1[c]c(CO)ccc1 + [H],113.2
nitro,O=[N+]([O-])CCc1cccc(CO)c1,O=[N+]([O-])CCc1[c]c(CO)ccc1 + [H],113.2
bromo,OCc1cccc(CCBr)c1,OCc1[c]c(CCBr)ccc1 + [H],113.2
vinyl,C=CCCc1cccc(CO)c1,C=CCCc1[c]c(CO)ccc1 + [H],113.2
hydroxy,OCCc1cccc(CO)c1,OCCc1[c]c(CO)ccc1 + [H],113.3
dimethylamino,CN(C)CCc1cccc(CO)c1,CN(C)CCc1[c]c(CO)ccc1 + [H],113.3
chloro,OCc1cccc(CCCl)c1,OCc1[c]c(CCCl)ccc1 + [H],113.3
acetyl,CC(=O)CCc1cccc(CO)c1,CC(=O)CCc1[c]c(CO)ccc1 + [H],113.5

substituent,molecule,product,bond dissociation enthalpy (kcal/mol)
formyl,C#CCC(O)(C#N)CC=O,C#CCC(O)(C#N)[CH]C=O + [H],95.6
hydroxy,C#CCC(O)(C#N)CO,C#CCC(O)(C#N)[CH]O + [H],99.2
cyclobutyl,C#CCC(O)(C#N)CC1CCC1,C#CCC(O)(C#N)[CH]C1CCC1 + [H],100.1
acetoxy,C#CCC(O)(C#N)COC(C)=O,C#CCC(O)(C#N)[CH]OC(C)=O + [H],101.3
fluoromethyl,C#CCC(O)(C#N)CCF,C#CCC(O)(C#N)[CH]CF + [H],102.5
cyanomethyl,C#CCC(O)(C#N)CCC#N,C#CCC(O)(C#N)[CH]CC#N + [H],102.5
H,C#CCC(C)(O)C#N,C#CCC([CH2])(O)C#N + [H],104.5